**Computed heats of reaction (isolated molecules, 298.15 K, ±0.7 kcal/mol)**

reaction,heat of reaction (kcal/mol),ΔG (kcal/mol),log10 K
C=C(C)CC#CC(C)C + C=CC=C -> CC(C)C#CCC1(C)CC=CCC1,-40.1,-24.2,17.7
C=C(C)CC#CC(C)C + C -> C#CC(C)C + C=C(C)CC,6.2,4.8,-3.5